Conformers (computed, gas phase, atoms numbered as in the SMILES, hydrogens last, from a machine-learned potential, ±0.4 kJ/mol)

**C[Si](C)(C)C/C(O)=C\Oc1ccccc1**

| conformer | shape | ΔE (kJ/mol) |
| --- | --- | --- |
| 1 | C1-Si2-C5-C6 41°; Si2-C5-C6-O7 65°; C5-C6-O7-H27 177°; C6-C8-O9-C10 121°; C8-O9-C10-C11 -13° | 0.00 |
| 2 | C1-Si2-C5-C6 58°; Si2-C5-C6-O7 -81°; C5-C6-O7-H27 -179°; C6-C8-O9-C10 -131°; C8-O9-C10-C11 11° | 0.11 |
| 3 | C1-Si2-C5-C6 -61°; Si2-C5-C6-O7 82°; C5-C6-O7-H27 -177°; C6-C8-O9-C10 -123°; C8-O9-C10-C11 -167° | 0.63 |
| 4 | C1-Si2-C5-C6 -64°; Si2-C5-C6-O7 -81°; C5-C6-O7-H27 -1°; C6-C8-O9-C10 -133°; C8-O9-C10-C11 11° | 2.97 |
| 5 | C1-Si2-C5-C6 -179°; Si2-C5-C6-O7 -80°; C5-C6-O7-H27 -12°; C6-C8-O9-C10 125°; C8-O9-C10-C11 -14° | 3.64 |

**C[Si](C)(C)C/C(O)=C/[SiH3]**

| conformer | shape | ΔE (kJ/mol) |
| --- | --- | --- |
| 1 | C1-Si2-C5-C6 -71°; Si2-C5-C6-O7 -86°; C5-C6-O7-H21 177° | 0.00 |
| 2 | C1-Si2-C5-C6 65°; Si2-C5-C6-O7 -76°; C5-C6-O7-H21 179° | 0.18 |
| 3 | C1-Si2-C5-C6 -178°; Si2-C5-C6-O7 -76°; C5-C6-O7-H21 -2° | 8.04 |
| 4 | C1-Si2-C5-C6 -62°; Si2-C5-C6-O7 180°; C5-C6-O7-H21 0° | 16.03 |

**C[Si](C)(C)C/C(O)=C\[SiH3]**

| conformer | shape | ΔE (kJ/mol) |
| --- | --- | --- |
| 1 | C1-Si2-C5-C6 67°; Si2-C5-C6-O7 84°; C5-C6-O7-H21 -178° | 0.00 |
| 2 | C1-Si2-C5-C6 -70°; Si2-C5-C6-O7 72°; C5-C6-O7-H21 180° | 1.13 |
| 3 | C1-Si2-C5-C6 59°; Si2-C5-C6-O7 -81°; C5-C6-O7-H21 -2° | 7.08 |

**C[Si](C)(C)C/C(O)=C/c1ccc(N)cc1**

| conformer | shape | ΔE (kJ/mol) |
| --- | --- | --- |
| 1 | C1-Si2-C5-C6 -168°; Si2-C5-C6-O7 -69°; C5-C6-O7-H27 -175°; C6-C8-C9-C10 -137°; C11-C12-N13-H31 28° | 0.00 |
| 2 | C1-Si2-C5-C6 49°; Si2-C5-C6-O7 -82°; C5-C6-O7-H27 -176°; C6-C8-C9-C10 -136°; C11-C12-N13-H31 -28° | 0.36 |
| 3 | C1-Si2-C5-C6 -71°; Si2-C5-C6-O7 -84°; C5-C6-O7-H27 -176°; C6-C8-C9-C10 45°; C11-C12-N13-H31 -27° | 0.47 |
| 4 | C1-Si2-C5-C6 64°; Si2-C5-C6-O7 -73°; C5-C6-O7-H27 -6°; C6-C8-C9-C10 -176°; C11-C12-N13-H31 156° | 7.36 |

**C[Si](C)(C)C/C(O)=C\c1ccc(N)cc1**

| conformer | shape | ΔE (kJ/mol) |
| --- | --- | --- |
| 1 | C1-Si2-C5-C6 54°; Si2-C5-C6-O7 78°; C5-C6-O7-H27 -180°; C6-C8-C9-C10 125°; C11-C12-N13-H31 156° | 0.00 |
| 2 | C1-Si2-C5-C6 -51°; Si2-C5-C6-O7 -75°; C5-C6-O7-H27 180°; C6-C8-C9-C10 -126°; C11-C12-N13-H31 156° | 0.22 |
| 3 | C1-Si2-C5-C6 41°; Si2-C5-C6-O7 67°; C5-C6-O7-H27 180°; C6-C8-C9-C10 -53°; C11-C12-N13-H31 -27° | 0.33 |
| 4 | C1-Si2-C5-C6 -162°; Si2-C5-C6-O7 -64°; C5-C6-O7-H27 -179°; C6-C8-C9-C10 50°; C11-C12-N13-H31 -156° | 0.58 |
| 5 | C1-Si2-C5-C6 69°; Si2-C5-C6-O7 -66°; C5-C6-O7-H27 -179°; C6-C8-C9-C10 -79°; C11-C12-N13-H31 -156° | 3.56 |

**C[Si](C)(C)C/C(O)=C/c1ccccc1**

| conformer | shape | ΔE (kJ/mol) |
| --- | --- | --- |
| 1 | C1-Si2-C5-C6 58°; Si2-C5-C6-O7 74°; C5-C6-O7-H26 174°; C6-C8-C9-C10 -42° | 0.00 |
| 2 | C1-Si2-C5-C6 179°; Si2-C5-C6-O7 77°; C5-C6-O7-H26 175°; C6-C8-C9-C10 139° | 0.05 |
| 3 | C1-Si2-C5-C6 71°; Si2-C5-C6-O7 83°; C5-C6-O7-H26 175°; C6-C8-C9-C10 -42° | 0.24 |
| 4 | C1-Si2-C5-C6 -58°; Si2-C5-C6-O7 76°; C5-C6-O7-H26 0°; C6-C8-C9-C10 1° | 6.43 |
| 5 | C1-Si2-C5-C6 -54°; Si2-C5-C6-O7 -72°; C5-C6-O7-H26 -3°; C6-C8-C9-C10 -179° | 6.67 |